# Bond strengths (calculated, isolated molecules, 298.15 K, from a machine-learned potential, ±2 kJ/mol)

## CCC1CCCC(NC(C)=O)N1

| bond | radicals formed | bond dissociation enthalpy (kJ/mol) |
| --- | --- | --- |
| C-C | [CH2]C + CC(=O)NC1CCC[CH]N1 | 351 |
| C-C | CCC1CCCC(N[C]=O)N1 + [CH3] | 368 |
| C-C | [CH3] + [CH2]C1CCCC(NC(C)=O)N1 | 378 |
| C-H | CC[C]1CCCC(NC(C)=O)N1 + [H] | 382 |
| C-N | CCC1CCC[CH]N1 + CC([NH])=O | 389 |
| C-H | CCC1CCC[C](NC(C)=O)N1 + [H] | 389 |
| N-H | CCC1CCCC(NC(C)=O)[N]1 + [H] | 397 |
| C-N | CCC1CCCC([NH])N1 + C[C]=O | 410 |
| C-H | CCC1C[CH]CC(NC(C)=O)N1 + [H] | 411 |
| C-H | [CH2]C(=O)NC1CCCC(CC)N1 + [H] | 411 |
| C-H | C[CH]C1CCCC(NC(C)=O)N1 + [H] | 418 |
| C-H | CCC1[CH]CCC(NC(C)=O)N1 + [H] | 421 |
| C-H | CCC1CC[CH]C(NC(C)=O)N1 + [H] | 423 |
| C-H | [CH2]CC1CCCC(NC(C)=O)N1 + [H] | 424 |
| N-H | CCC1CCCC([N]C(C)=O)N1 + [H] | 448 |

## COc1cocc1NC(C)=O

| bond | radicals formed | bond dissociation enthalpy (kJ/mol) |
| --- | --- | --- |
| C-O | [CH3] + CC(=O)Nc1cocc1[O] | 237 |
| C-N | COc1cocc1[NH] + C[C]=O | 345 |
| C-C | COc1cocc1N[C]=O + [CH3] | 375 |
| N-H | COc1cocc1[N]C(C)=O + [H] | 401 |
| C-H | [CH2]C(=O)Nc1cocc1OC + [H] | 409 |
| C-H | [CH2]Oc1cocc1NC(C)=O + [H] | 412 |
| C-O | C[O] + CC(=O)Nc1[c]coc1 | 445 |
| C-N | COc1[c]coc1 + CC([NH])=O | 493 |
| C-H | COc1[c]occ1NC(C)=O + [H] | 505 |
| C-H | COc1co[c]c1NC(C)=O + [H] | 509 |

## CP(C)(=O)c1cccc(N)c1

| bond | radicals formed | bond dissociation enthalpy (kJ/mol) |
| --- | --- | --- |
| C-P | [CH3] + C[P](=O)c1cccc(N)c1 | 357 |
| N-H | CP(C)(=O)c1cccc([NH])c1 + [H] | 384 |
| C-P | C[P](C)=O + Nc1c[c]ccc1 | 409 |
| C-H | [CH2]P(C)(=O)c1cccc(N)c1 + [H] | 430 |
| C-N | CP(C)(=O)c1c[c]ccc1 + [NH2] | 439 |
| C-H | CP(C)(=O)c1c[c]cc(N)c1 + [H] | 470 |
| C-H | CP(C)(=O)c1[c]ccc(N)c1 + [H] | 471 |
| C-H | CP(C)(=O)c1[c]c(N)ccc1 + [H] | 471 |
| C-H | CP(C)(=O)c1cc[c]c(N)c1 + [H] | 474 |

## Fc1c[nH]c(F)c1

| bond | radicals formed | bond dissociation enthalpy (kJ/mol) |
| --- | --- | --- |
| N-H | FC1=C[N]C(F)=C1 + [H] | 353 |
| C-H | Fc1[c][nH]c(F)c1 + [H] | 504 |
| C-H | Fc1[c]c(F)[nH]c1 + [H] | 515 |
| C-F | [F] + Fc1c[c]c[nH]1 | 534 |
| C-F | Fc1c[c][nH]c1 + [F] | 539 |

## COCC(C)(C)C(C)(C)C

| bond | radicals formed | bond dissociation enthalpy (kJ/mol) |
| --- | --- | --- |
| C-C | COC[C](C)C + C[C](C)C | 332 |
| C-C | [CH2]OC + C[C](C)C(C)(C)C | 340 |
| C-O | [CH3] + CC(C)(C)C(C)(C)C[O] | 346 |
| C-C | COCC(C)(C)[C](C)C + [CH3] | 350 |
| C-C | COC[C](C)C(C)(C)C + [CH3] | 354 |
| C-O | C[O] + [CH2]C(C)(C)C(C)(C)C | 357 |
| C-H | CO[CH]C(C)(C)C(C)(C)C + [H] | 396 |
| C-H | [CH2]OCC(C)(C)C(C)(C)C + [H] | 403 |
| C-H | [CH2]C(C)(C)C(C)(C)COC + [H] | 425 |
| C-H | [CH2]C(C)(COC)C(C)(C)C + [H] | 426 |

## S=C=NCC1CO1

| bond | radicals formed | bond dissociation enthalpy (kJ/mol) |
| --- | --- | --- |
| C-N | [N]=C=S + [CH2]C1CO1 | 296 |
| C-C | [CH2]N=C=S + [CH]1CO1 | 360 |
| C-H | S=C=N[CH]C1CO1 + [H] | 367 |
| C-H | S=C=NC[C]1CO1 + [H] | 428 |
| C-H | S=C=NCC1[CH]O1 + [H] | 437 |

## COC(=O)c1cnccc1NC(C)=O

| bond | radicals formed | bond dissociation enthalpy (kJ/mol) |
| --- | --- | --- |
| C-C | COC(=O)c1cnccc1N[C]=O + [CH3] | 374 |
| C-O | [CH3] + CC(=O)Nc1ccncc1C([O])=O | 379 |
| C-N | COC(=O)c1cnccc1[NH] + C[C]=O | 382 |
| C-H | [CH2]C(=O)Nc1ccncc1C(=O)OC + [H] | 409 |
| C-H | [CH2]OC(=O)c1cnccc1NC(C)=O + [H] | 417 |
| C-O | C[O] + CC(=O)Nc1ccncc1[C]=O | 423 |
| C-H | COC(=O)c1[c]nccc1NC(C)=O + [H] | 449 |
| N-H | COC(=O)c1cnccc1[N]C(C)=O + [H] | 451 |
| C-H | COC(=O)c1cn[c]cc1NC(C)=O + [H] | 452 |
| C-C | CO[C]=O + CC(=O)Nc1[c]cncc1 | 468 |
| C-H | COC(=O)c1cnc[c]c1NC(C)=O + [H] | 475 |
| C-N | COC(=O)c1[c]ccnc1 + CC([NH])=O | 483 |

## N#Cc1ccc(C=O)cc1

| bond | radicals formed | bond dissociation enthalpy (kJ/mol) |
| --- | --- | --- |
| C-H | N#Cc1ccc([C]=O)cc1 + [H] | 382 |
| C-C | N#Cc1cc[c]cc1 + [CH]=O | 410 |
| C-H | N#Cc1c[c]c(C=O)cc1 + [H] | 477 |
| C-H | N#Cc1[c]cc(C=O)cc1 + [H] | 480 |
| C-C | [C]#N + O=Cc1cc[c]cc1 | 554 |